**Bonds broken and formed, calculated (gas phase, 298.15 K, bond dissociation enthalpies in kJ/mol, ±2 kJ/mol)**

CCc1ccnc(Br)n1 + bromine, BrBr → hydrogen bromide, Br + CC(Br)c1ccnc(Br)n1: ΔH -43.9 kJ/mol
  broken: H-C in CCc1ccnc(Br)n1 367.4, Br-Br in bromine, BrBr 192.5
  formed: H-Br in hydrogen bromide, Br 364.7, C-Br in CC(Br)c1ccnc(Br)n1 239.1